Electron affinities of radicals (calculated, isolated molecules, 298.15 K, machine-learned potential, ±2 kJ/mol):

| radical | anion | electron affinity (kJ/mol) |
| --- | --- | --- |
| NC(=O)[CH]NC(=O)c1cccc(O)c1 | NC(=O)[CH-]NC(=O)c1cccc(O)c1 | 169 |
| CC(=O)[CH]Nc1cccc(C(F)(F)F)c1 | CC(=O)[CH-]Nc1cccc(C(F)(F)F)c1 | 175 |
| [CH2]C(=O)NC1CC(S(C)(=O)=O)CCC1N(C)C | [CH2-]C(=O)NC1CC(S(C)(=O)=O)CCC1N(C)C | 194 |
| [CH2]C(=O)NCC(O)CCC | [CH2-]C(=O)NCC(O)CCC | 196 |
| CC(=O)NC1C[C](S(C)(=O)=O)CCC1N(C)C | CC(=O)NC1C[C-](S(C)(=O)=O)CCC1N(C)C | 205 |
| O=C1CCC(F)C[C]1Br | O=C1CCC(F)C[C-]1Br | 215 |
| O=C1[CH]CC(F)CC1Br | O=C1[CH-]CC(F)CC1Br | 216 |
| CC(=O)C[N]c1cccc(C(F)(F)F)c1 | CC(=O)C[N-]c1cccc(C(F)(F)F)c1 | 238 |
| [CH2]C(=O)CNc1cccc(C(F)(F)F)c1 | [CH2-]C(=O)CNc1cccc(C(F)(F)F)c1 | 242 |
| [CH2]S(=O)(=O)C1CCC(N(C)C)C(NC(C)=O)C1 | [CH2-]S(=O)(=O)C1CCC(N(C)C)C(NC(C)=O)C1 | 253 |
| CCCC([O])CNC(C)=O | CCCC([O-])CNC(C)=O | 253 |
| NC(=O)CNC(=O)c1cccc([O])c1 | NC(=O)CNC(=O)c1cccc([O-])c1 | 276 |
| CN(C)c1cc(CC([O])c2onc(F)c2Br)ccn1 | CN(C)c1cc(CC([O-])c2onc(F)c2Br)ccn1 | 297 |
| CCCC(O)C[N]C(C)=O | CCCC(O)C[N-]C(C)=O | 298 |
| CC(=O)[N]C1CC(S(C)(=O)=O)CCC1N(C)C | CC(=O)[N-]C1CC(S(C)(=O)=O)CCC1N(C)C | 299 |
| NC(=O)C[N]C(=O)c1cccc(O)c1 | NC(=O)C[N-]C(=O)c1cccc(O)c1 | 339 |
| [NH]C(=O)CNC(=O)c1cccc(O)c1 | [NH-]C(=O)CNC(=O)c1cccc(O)c1 | 343 |